Calculated proton affinities (isolated molecules, 298.15 K, from a machine-learned potential, ±1.8 kJ/mol):

**ON=CCBr**

ion formed: atom | proton affinity (kJ/mol)
O[NH+]=CCBr: N | 829.0
[OH2+]N=CCBr: O | 739.6

**ON=CCC(F)(F)F**

[OH2+]N=CCC(F)(F)F: O | 711.9

**ON=CCC(F)F**

O[NH+]=CCC(F)F: N | 832.4
[OH2+]N=CCC(F)F: O | 749.5

**ON=CCC1CC1**

O[NH+]=CCC1CC1: N | 869.7
[OH2+]N=CCC1CC1: O | 765.4

**ON=CCC1CCC1**

O[NH+]=CCC1CCC1: N | 862.8
[OH2+]N=CCC1CCC1: O | 767.6

**ON=CCC1CO1**

O[NH+]=CCC1CO1: N | 882.1